Proton affinities (computed, isolated molecules, 298.15 K, ±2 kJ/mol)

CNC(=O)n1ncc(CCl)c1OC(=O)Sc1nnns1

ion formed	atom	proton affinity (kJ/mol)
CNC(=O)n1ncc(CCl)c1OC(=O)Sc1[nH+]nns1	N	890.7
CNC(=[OH+])n1ncc(CCl)c1OC(=O)Sc1nnns1	O	889.7
CNC(=O)n1[nH+]cc(CCl)c1OC(=O)Sc1nnns1	N	885.8
CNC(=O)n1ncc(CCl)c1OC(=O)Sc1n[nH+]ns1	N	875.0
CNC(=O)n1ncc(CCl)c1OC(=O)Sc1nn[nH+]s1	N	855.6
CNC(=O)n1ncc(CCl)c1OC(=O)[SH+]c1nnns1	S	712.8

O=CCOC(=O)NCBr

ion formed	atom	proton affinity (kJ/mol)
O=CCOC(=[OH+])NCBr	O	849.0
O=CC[OH+]C(=O)NCBr	O	752.6

CN(C)c1cnc(Br)cn1

ion formed	atom	proton affinity (kJ/mol)
CN(C)c1cnc(Br)c[nH+]1	N	912.0
CN(C)c1c[nH+]c(Br)cn1	N	910.8
C[NH+](C)c1cnc(Br)cn1	N	891.9

C=Cc1cccc(C(=O)NCC#N)c1

ion formed	atom	proton affinity (kJ/mol)
C=Cc1cccc(C(=[OH+])NCC#N)c1	O	870.1

c1ccc(Cc2cnn[nH]2)cc1

ion formed	atom	proton affinity (kJ/mol)
c1ccc(Cc2c[nH+]n[nH]2)cc1	N	933.3
c1ccc(Cc2cn[nH+][nH]2)cc1	N	888.6

COc1ccc(CSCNC(C)=O)cc1

ion formed	atom	proton affinity (kJ/mol)
COc1ccc(CSCNC(C)=[OH+])cc1	O	917.6

CC(C)C(C)CCO

ion formed	atom	proton affinity (kJ/mol)
CC(C)C(C)CC[OH2+]	O	802.8

O=[N+]([O-])c1ccc(Br)nc1

ion formed	atom	proton affinity (kJ/mol)
O=[N+]([O-])c1ccc(Br)[nH+]c1	N	853.4

O=C(CC1CC1)c1cccc(-c2ccccc2)c1

ion formed	atom	proton affinity (kJ/mol)
[OH+]=C(CC1CC1)c1cccc(-c2ccccc2)c1	O	898.2

NC(O)CCF

ion formed	atom	proton affinity (kJ/mol)
[NH3+]C(O)CCF	N	908.4

CC(=O)CC=C(O)Cc1ccncc1

ion formed	atom	proton affinity (kJ/mol)
CC(=O)CC=C(O)Cc1cc[nH+]cc1	N	968.3
CC(=[OH+])CC=C(O)Cc1ccncc1	O	869.3